## Conformers, calculated (gas phase, atoms numbered as in the SMILES, hydrogens last, ±0.1 kcal/mol)

### O=[N+]([O-])/C=C/CCl

conformer: shape | ΔE (kcal/mol)
1: O1-N2-C4-C5 1°; C4-C5-C6-Cl7 0° | 0.00
2: O1-N2-C4-C5 0°; C4-C5-C6-Cl7 119° | 0.38

### NC/C=C\Cc1ccc(C(F)(F)F)cc1

1: H16-N1-C2-C3 66°; N1-C2-C3-C4 105°; C3-C4-C5-C6 -98°; C4-C5-C6-C7 -83°; C8-C9-C10-F11 -145° | 0.00
2: H16-N1-C2-C3 50°; N1-C2-C3-C4 -110°; C3-C4-C5-C6 104°; C4-C5-C6-C7 86°; C8-C9-C10-F11 -153° | 0.00
3: H16-N1-C2-C3 -176°; N1-C2-C3-C4 -119°; C3-C4-C5-C6 -114°; C4-C5-C6-C7 -98°; C8-C9-C10-F11 -30° | 0.13
4: H16-N1-C2-C3 -64°; N1-C2-C3-C4 127°; C3-C4-C5-C6 -119°; C4-C5-C6-C7 79°; C8-C9-C10-F11 -98° | 0.13
5: H16-N1-C2-C3 -175°; N1-C2-C3-C4 -111°; C3-C4-C5-C6 61°; C4-C5-C6-C7 -137°; C8-C9-C10-F11 157° | 0.30

### CO[C@H]1[C@H]([C@@H](C(=O)c2ccno2)[Si](C)(C)C)CONC[C@H]1B(O)O

1: C1-O2-C3-C4 167°; C3-C4-C5-C6 -49°; C4-C5-C6-O7 49°; C5-C6-C8-C9 17°; C4-C5-Si13-C14 -49°; hydrogen bond O24-H···O7 1.97 Å | 0.00
2: C1-O2-C3-C4 64°; C3-C4-C5-C6 60°; C4-C5-C6-O7 44°; C5-C6-C8-C9 16°; C4-C5-Si13-C14 -156°; hydrogen bond O24-H···O2 1.95 Å | 0.69
3: C1-O2-C3-C4 171°; C3-C4-C5-C6 66°; C4-C5-C6-O7 46°; C5-C6-C8-C9 -176°; C4-C5-Si13-C14 -44° | 0.98
4: C1-O2-C3-C4 82°; C3-C4-C5-C6 39°; C4-C5-C6-O7 -128°; C5-C6-C8-C9 -174°; C4-C5-Si13-C14 100° | 2.54
5: C1-O2-C3-C4 140°; C3-C4-C5-C6 70°; C4-C5-C6-O7 53°; C5-C6-C8-C9 -176°; C4-C5-Si13-C14 -164° | 3.76

### CO[C@H]1[C@H]([C@@H](C(=O)c2ccno2)[Si](C)(C)C)CONC[C@@H]1B(O)O

1: C1-O2-C3-C4 146°; C3-C4-C5-C6 -54°; C4-C5-C6-O7 36°; C5-C6-C8-C9 -166°; C4-C5-Si13-C14 21°; hydrogen bond O23-H···O2 1.95 Å | 0.00
2: C1-O2-C3-C4 137°; C3-C4-C5-C6 150°; C4-C5-C6-O7 38°; C5-C6-C8-C9 -169°; C4-C5-Si13-C14 175°; hydrogen bond O24-H···O2 2.10 Å | 2.04
3: C1-O2-C3-C4 -74°; C3-C4-C5-C6 -63°; C4-C5-C6-O7 62°; C5-C6-C8-C9 -175°; C4-C5-Si13-C14 51° | 2.17
4: C1-O2-C3-C4 123°; C3-C4-C5-C6 73°; C4-C5-C6-O7 50°; C5-C6-C8-C9 -180°; C4-C5-Si13-C14 -165° | 4.28
5: C1-O2-C3-C4 133°; C3-C4-C5-C6 55°; C4-C5-C6-O7 -127°; C5-C6-C8-C9 180°; C4-C5-Si13-C14 97° | 5.39